Computed vibrations (isolated molecules, harmonic)

**C#C/C=C/c1nncs1, C6H4N2S**

Harmonic vibrations (cm^-1): 80, 98, 101, 208, 281, 393, 416, 461, 564, 633, 637, 644, 662, 696, 797, 823, 853, 913, 976, 1022, 1057, 1245, 1262, 1284, 1322, 1437, 1470, 1668, 2160, 3156, 3202, 3247, 3462
Zero-point energy: 223 kJ/mol
Entropy at 298.15 K (vibrations below 60 cm^-1 counted as 60): 379.1 J/(mol K)
Rotational constants (GHz): 5.137, 0.690, 0.608

**C#C/C=C\c1nncs1, C6H4N2S**

Harmonic vibrations (cm^-1): 54, 114, 174, 208, 308, 370, 466, 550, 592, 633, 646, 651, 661, 737, 784, 795, 827, 914, 958, 985, 1061, 1190, 1252, 1296, 1379, 1435, 1470, 1655, 2153, 3185, 3206, 3242, 3458
Zero-point energy: 224 kJ/mol
Entropy at 298.15 K (vibrations below 60 cm^-1 counted as 60): 372.5 J/(mol K)
Rotational constants (GHz): 3.217, 1.098, 0.819

**CC(=O)O[C@@H](COC(F)(F)F)c1cccs1, C9H9F3O3S**

Harmonic vibrations (cm^-1): 16, 25, 40, 45, 53, 61, 87, 126, 177, 192, 209, 230, 281, 327, 430, 440, 450, 509, 535, 584, 596, 622, 626, 655, 667, 683, 717, 734, 776, 855, 866, 876, 905, 923, 968, 1032, 1063, 1073, 1092, 1095, 1101, 1153, 1193, 1223, 1237, 1267, 1277, 1293, 1314, 1331, 1369, 1404, 1414, 1452, 1480, 1480, 1487, 1510, 1583, 1806, 3063, 3066, 3103, 3129, 3142, 3183, 3217, 3230, 3256
Zero-point energy: 463 kJ/mol
Entropy at 298.15 K (vibrations below 60 cm^-1 counted as 60): 542.0 J/(mol K)
Rotational constants (GHz): 0.638, 0.285, 0.226